Distorted molecules: calculated positions (Å), relaxed positions (Å), forces (eV/Å, ±0.009) and work on the way back, half of force times distance (eV); atoms in the order of the SMILES, hydrogens last

## COC(=O)/C(=C\C1CC1)C1CC1

C1: at (-1.403, -2.872, -2.108); relaxed (-1.399, -2.847, -2.054); force (0.731, -0.303, 4.376); work (0.116)
O2: at (-1.051, -2.120, -0.816); relaxed (-1.013, -2.165, -0.859); force (-0.010, -0.276, -1.121); work (0.030)
C3: at (-0.628, -0.844, -0.982); relaxed (-0.593, -0.900, -1.056); force (0.307, -1.124, -6.089); work (0.262)
O4: at (-0.492, -0.405, -2.216); relaxed (-0.550, -0.402, -2.156); force (-0.606, -1.074, 5.404); work (0.178)
C5: at (-0.261, -0.275, 0.301); relaxed (-0.219, -0.256, 0.231); force (0.379, 1.319, -1.993); work (0.090)
C6: at (0.127, 0.987, 0.357); relaxed (0.092, 1.052, 0.298); force (0.209, 3.750, -0.753); work (0.140)
C7: at (0.192, 2.081, -0.716); relaxed (0.170, 2.052, -0.769); force (-0.846, -2.830, -1.655); work (0.094)
C8: at (-0.195, 3.492, -0.379); relaxed (-0.212, 3.473, -0.410); force (0.417, -0.696, -3.137); work (0.052)
C9: at (1.221, 3.157, -0.652); relaxed (1.224, 3.130, -0.624); force (0.937, -0.464, 3.358); work (0.055)
C10: at (-0.193, -1.112, 1.435); relaxed (-0.223, -1.121, 1.444); force (-3.134, -2.702, 1.561); work (0.066)
C11: at (0.653, -0.886, 2.570); relaxed (0.678, -0.830, 2.607); force (3.172, 3.936, 0.774); work (0.164)
C12: at (0.970, -2.006, 1.733); relaxed (0.954, -2.015, 1.723); force (1.711, -0.210, -2.630); work (0.000)
H13: at (-1.698, -3.855, -1.704); relaxed (-1.691, -3.842, -1.737); force (0.153, 0.538, -0.449); work (0.011)
H14: at (-2.181, -2.312, -2.449); relaxed (-2.230, -2.336, -2.532); force (-2.124, 1.050, -1.546); work (0.104)
H15: at (-0.575, -2.893, -2.735); relaxed (-0.566, -2.893, -2.750); force (1.287, -0.011, -1.018); work (0.013)
H16: at (0.336, 1.439, 1.320); relaxed (0.319, 1.436, 1.288); force (0.231, -0.374, 0.280); work (-0.006)
H17: at (-0.072, 1.691, -1.750); relaxed (-0.054, 1.722, -1.769); force (0.384, 0.692, 1.533); work (0.000)
H18: at (-0.528, 3.628, 0.551); relaxed (-0.543, 3.655, 0.601); force (-1.000, 0.802, 3.441); work (0.104)
H19: at (-0.718, 4.015, -1.158); relaxed (-0.722, 4.045, -1.170); force (-0.188, 0.116, -0.010); work (0.002)
H20: at (1.611, 3.516, -1.552); relaxed (1.706, 3.465, -1.528); force (0.832, 0.292, -0.951); work (0.021)
H21: at (1.883, 3.109, 0.289); relaxed (1.864, 3.080, 0.244); force (-0.795, 0.260, -1.858); work (0.046)
H22: at (-1.171, -1.574, 1.763); relaxed (-1.184, -1.552, 1.688); force (1.038, 0.506, -0.717); work (0.026)
H23: at (1.390, -0.020, 2.557); relaxed (1.356, 0.007, 2.536); force (-1.124, -1.109, 0.006); work (0.004)
H24: at (0.272, -1.054, 3.512); relaxed (0.291, -1.013, 3.598); force (-0.750, -0.378, 1.823); work (0.064)
H25: at (1.811, -1.943, 0.994); relaxed (1.794, -1.941, 1.048); force (-0.805, 0.033, 1.015); work (0.034)
H26: at (0.807, -2.947, 2.132); relaxed (0.758, -3.004, 2.109); force (-0.407, -1.741, 0.360); work (0.055)

Sum of the work: 1.726 eV. Energy above the relaxed shape: 1.756 eV

## CC#C/C=N\C(=O)Cc1ccc(OC)cc1

C1: at (0.835, 2.904, -0.379); relaxed (0.806, 2.837, -0.257); force (-2.535, -5.266, 2.750); work (0.381)
C2: at (0.937, 1.790, 0.833); relaxed (1.008, 1.921, 0.857); force (0.882, 1.982, -0.966); work (0.150)
C3: at (1.171, 1.102, 1.826); relaxed (1.148, 1.153, 1.779); force (-1.702, 2.301, -3.192); work (0.153)
C4: at (1.251, 0.259, 2.884); relaxed (1.344, 0.218, 2.842); force (5.996, -2.282, 2.116); work (0.281)
N5: at (0.422, -0.470, 3.499); relaxed (0.435, -0.468, 3.420); force (6.378, -1.046, 1.341); work (-0.013)
C6: at (-0.749, -0.453, 3.157); relaxed (-0.920, -0.317, 3.073); force (-13.558, 6.781, -0.648); work (1.648)
O7: at (-1.550, 0.659, 3.594); relaxed (-1.596, 0.593, 3.489); force (3.594, -5.546, -1.854); work (0.198)
C8: at (-1.471, -1.339, 2.112); relaxed (-1.458, -1.430, 2.194); force (-0.192, -5.900, 8.794); work (0.628)
C9: at (-1.126, -1.084, 0.803); relaxed (-1.099, -1.128, 0.762); force (2.722, -0.304, -3.152); work (0.108)
C10: at (0.023, -1.646, 0.128); relaxed (-0.001, -1.718, 0.151); force (0.208, -3.004, 2.738); work (0.137)
C11: at (0.470, -1.422, -1.113); relaxed (0.398, -1.353, -1.136); force (-3.780, 4.722, -1.860); work (0.320)
C12: at (-0.351, -0.349, -1.856); relaxed (-0.318, -0.379, -1.820); force (0.332, -1.941, 1.959); work (0.070)
O13: at (-0.022, -0.047, -3.191); relaxed (-0.004, 0.080, -3.063); force (-11.132, 5.635, 7.662); work (0.748)
C14: at (1.005, -0.531, -3.507); relaxed (1.113, -0.512, -3.698); force (11.887, -6.167, -12.573); work (1.784)
C15: at (-1.443, 0.194, -1.226); relaxed (-1.440, 0.206, -1.227); force (-2.051, 2.808, -0.386); work (0.014)
C16: at (-1.779, -0.090, 0.235); relaxed (-1.818, -0.162, 0.050); force (2.519, 0.010, -7.421); work (0.637)
H17: at (0.037, 3.536, -0.008); relaxed (-0.076, 3.451, -0.081); force (-0.631, -0.211, -0.819); work (0.075)
H18: at (1.656, 3.480, -0.402); relaxed (1.667, 3.490, -0.385); force (3.259, 1.553, -0.164); work (0.024)
H19: at (0.708, 2.216, -1.253); relaxed (0.650, 2.276, -1.178); force (-0.369, 1.393, 0.459); work (0.070)
H20: at (2.396, 0.016, 3.155); relaxed (2.364, 0.074, 3.182); force (-2.460, 0.873, -0.136); work (0.063)
H21: at (-2.580, -1.506, 2.502); relaxed (-2.537, -1.459, 2.330); force (2.210, 1.095, -1.438); work (0.197)
H22: at (-1.011, -2.535, 2.619); relaxed (-1.025, -2.380, 2.505); force (-1.070, 2.916, -1.996); work (0.347)
H23: at (0.478, -2.506, 0.705); relaxed (0.568, -2.467, 0.685); force (-0.215, 1.140, -0.591); work (0.018)
H24: at (1.279, -1.709, -1.683); relaxed (1.261, -1.827, -1.577); force (1.728, -1.468, -0.130); work (0.064)
H25: at (0.982, -1.642, -3.808); relaxed (0.966, -1.585, -3.833); force (-0.372, 0.809, 0.442); work (0.021)
H26: at (2.083, -0.469, -3.300); relaxed (2.028, -0.342, -3.128); force (-0.429, 1.406, 1.866); work (0.262)
H27: at (1.103, 0.019, -4.777); relaxed (1.195, -0.033, -4.668); force (0.371, -1.775, 2.878); work (0.220)
H28: at (-2.099, 1.048, -1.950); relaxed (-1.991, 0.953, -1.782); force (1.905, -2.646, 2.535); work (0.441)
H29: at (-2.585, 0.303, 0.640); relaxed (-2.670, 0.314, 0.515); force (-3.493, 2.129, 1.785); work (0.049)

Sum of the work: 9.094 eV. Energy above the relaxed shape: 9.701 eV

## C=C/C=C(/CN)C(=O)OC(C)=O

C1: at (-1.176, -0.691, 3.696); relaxed (-1.245, -0.683, 3.702); force (0.830, 0.747, -1.488); work (-0.030)
C2: at (-0.913, -0.610, 2.363); relaxed (-1.017, -0.590, 2.384); force (-2.719, -0.884, 0.236); work (0.135)
C3: at (0.057, 0.291, 1.855); relaxed (0.009, 0.297, 1.869); force (0.840, 1.009, -0.239); work (-0.019)
C4: at (0.386, 0.600, 0.581); relaxed (0.381, 0.524, 0.590); force (-0.383, -0.738, -0.677); work (0.026)
C5: at (1.458, 1.552, 0.198); relaxed (1.476, 1.519, 0.276); force (1.600, 1.921, 3.494); work (0.119)
N6: at (0.859, 2.845, -0.461); relaxed (1.045, 2.718, -0.435); force (10.653, -8.248, -8.594); work (1.403)
C7: at (-0.240, -0.108, -0.584); relaxed (-0.283, -0.164, -0.541); force (-3.552, -2.487, 3.209); work (0.215)
O8: at (-1.233, -0.855, -0.496); relaxed (-1.281, -0.835, -0.509); force (0.965, 1.172, 0.212); work (-0.013)
O9: at (0.352, 0.048, -1.684); relaxed (0.389, 0.095, -1.708); force (2.865, 1.542, -2.481); work (0.119)
C10: at (0.068, -0.576, -2.993); relaxed (0.040, -0.553, -2.901); force (-0.542, -2.781, 6.321); work (0.266)
C11: at (-0.205, -2.035, -2.725); relaxed (-0.204, -2.027, -2.825); force (2.246, 2.153, -5.982); work (0.309)
O12: at (0.097, 0.199, -3.808); relaxed (0.047, 0.101, -3.895); force (0.036, 2.504, -5.217); work (0.103)
H13: at (-1.901, -1.324, 4.045); relaxed (-2.005, -1.341, 4.096); force (-1.885, -1.630, 0.416); work (0.122)
H14: at (-0.808, -0.111, 4.507); relaxed (-0.673, -0.100, 4.412); force (1.133, 0.617, 0.058); work (0.077)
H15: at (-1.678, -1.104, 1.653); relaxed (-1.596, -1.170, 1.684); force (1.890, 0.537, 1.171); work (0.078)
H16: at (0.604, 0.836, 2.627); relaxed (0.558, 0.846, 2.629); force (0.024, -0.103, -0.150); work (-0.001)
H17: at (2.069, 1.809, 1.250); relaxed (1.932, 1.823, 1.217); force (-1.731, -0.111, -2.523); work (0.159)
H18: at (2.267, 0.983, -0.293); relaxed (2.254, 1.045, -0.319); force (-0.588, 0.918, -0.827); work (0.043)
H19: at (0.721, 2.422, -1.428); relaxed (0.719, 2.476, -1.360); force (-1.256, 1.916, 1.945); work (0.119)
H20: at (0.336, 3.154, 0.140); relaxed (0.275, 3.158, 0.053); force (-8.193, 4.150, 6.814); work (-0.038)
H21: at (0.420, -2.410, -2.039); relaxed (0.413, -2.488, -2.057); force (1.791, -1.332, 2.596); work (0.022)
H22: at (-0.081, -2.487, -3.712); relaxed (0.011, -2.451, -3.800); force (0.459, -0.437, 0.124); work (0.008)
H23: at (-1.178, -2.091, -2.597); relaxed (-1.244, -2.202, -2.566); force (-4.485, -0.434, 1.581); work (0.197)

Sum of the work: 3.420 eV. Energy above the relaxed shape: 3.544 eV